Reaction enthalpies from bond strengths (calculated, isolated molecules, 298.15 K, bond dissociation enthalpies in kJ/mol, ±2 kJ/mol)

CC=CC=C=O + chlorine, ClCl -> O=C=CC=CCl + chloromethane, CCl: ΔH -85.6 kJ/mol
  broken: C-C in CC=CC=C=O 428.4, Cl-Cl in chlorine, ClCl 242.0
  formed: C-Cl in O=C=CC=CCl 406.3, C-Cl in chloromethane, CCl 349.7

COC=CC=C=O + hydrogen chloride, Cl -> COC=CCl + ketene, C=C=O: ΔH 43.9 kJ/mol
  broken: C-C in COC=CC=C=O 447.4, Cl-H in hydrogen chloride, Cl 431.1
  formed: C-Cl in COC=CCl 391.3, C-H in ketene, C=C=O 443.3

CP(C)C=CC=C=O + hydrogen fluoride, F -> O=C=CC=CF + CPC: ΔH 75.4 kJ/mol
  broken: C-P in CP(C)C=CC=C=O 362.3, F-H in hydrogen fluoride, F 570.3
  formed: C-F in O=C=CC=CF 521.9, P-H in CPC 335.3

CS(=O)(=O)C=CC=C=O + chloromethane, CCl -> CC=C=O + CS(=O)(=O)C=CCl: ΔH 27.9 kJ/mol
  broken: C-C in CS(=O)(=O)C=CC=C=O 456.6, C-Cl in chloromethane, CCl 349.7
  formed: C-C in CC=C=O 385.8, C-Cl in CS(=O)(=O)C=CCl 392.6

N#Cc1ccc(C=CC=C=O)cc1 + hydrogen, [H][H] -> benzonitrile, N#Cc1ccccc1 + C=CC=C=O: ΔH -10.3 kJ/mol
  broken: C-C in N#Cc1ccc(C=CC=C=O)cc1 497.4, H-H in hydrogen, [H][H] 435.4
  formed: C-H in benzonitrile, N#Cc1ccccc1 473.4, C-H in C=CC=C=O 469.7

O=C=CC=CC(=O)O + hydrogen bromide, Br -> O=C=CC=CBr + formic acid, O=CO: ΔH 63.8 kJ/mol
  broken: C-C in O=C=CC=CC(=O)O 455.9, Br-H in hydrogen bromide, Br 364.7
  formed: C-Br in O=C=CC=CBr 345.2, C-H in formic acid, O=CO 411.6